Tautomeric equilibria, calculated (isolated molecules, 298.15 K, from a machine-learned potential, ±0.014 eV):

tautomer A	tautomer B	ΔH (A to B) (eV)	ΔG (A to B) (eV)
O=NC(Cl)CS	ON=C(Cl)CS	-0.751	-0.752
O=NC(F)CCl	ON=C(F)CCl	-0.764	-0.757
ONC(O)=CC1CO1	ON=C(O)CC1CO1	-0.682	-0.709
O=C(CC1CO1)NO	ON=C(O)CC1CO1	0.142	0.113
O=NC(O)CC1CO1	ON=C(O)CC1CO1	-0.972	-0.974
O=C(CCF)NO	ON=C(O)CCF	0.094	0.089
O=NC(O)CCF	ON=C(O)CCF	-0.968	-0.972
ONC(O)=CCF	ON=C(O)CCF	-0.838	-0.848
O=C(CF)NO	ON=C(O)CF	0.147	0.147
ONC(O)=CF	ON=C(O)CF	-0.944	-0.946
O=NC(O)CF	ON=C(O)CF	-0.964	-0.966
O=NC(O)C[SiH3]	ON=C(O)C[SiH3]	-1.031	-1.031
ONC(O)=C[SiH3]	ON=C(O)C[SiH3]	-0.749	-0.765
O=C(C[SiH3])NO	ON=C(O)C[SiH3]	0.089	0.083
O=NCCBr	ON=CCBr	-0.664	-0.659
O=NCCC(F)(F)F	ON=CCC(F)(F)F	-0.638	-0.631
O=NCCC(F)F	ON=CCC(F)F	-0.647	-0.648
O=NCCC1CC1	ON=CCC1CC1	-0.666	-0.656
O=NCCC1CCC1	ON=CCC1CCC1	-0.668	-0.661
O=NCCC1CO1	ON=CCC1CO1	-0.654	-0.652